Computed reaction energies (gas phase, 298.15 K, ±0.019 to 0.05 eV)

reaction: type, heat of reaction (eV)
- O=C(Nc1c[nH]c(O)n1)NC12CCCCCC1CCCC2 + ClCl (chlorine) → O=C(Nc1c[nH]c(O)n1)NC12CCCCC1CCCCC2Cl + Cl (hydrogen chloride): chlorination of a saturated carbon, -1.216
- O=C(Nc1c[nH]c(O)n1)NC12CCCCCC1CCCC2 + ClCl (chlorine) → O=C(Nc1c[nH]c(O)n1)NC12CCCCCC1CC(Cl)CC2 + Cl (hydrogen chloride): chlorination of a saturated carbon, -1.320
- C=CCC(=O)OCC(C)C + O (water) → CC(C)COC(=O)CC(C)O: addition of water to the C=C bond, -0.681
- C=CCC(=O)OCC(C)C + O (water) → C=CCC(=O)O + CC(C)CO: hydrolysis of the C(=O)-O bond, 0.208
- COC(=O)c1cocc1Cc1ccccc1 + ClCl (chlorine) → O=C(OCCl)c1cocc1Cc1ccccc1 + Cl (hydrogen chloride): chlorination of a saturated carbon, -1.218
- COC(=O)c1cocc1Cc1ccccc1 + O (water) → CO (methanol) + O=C(O)c1cocc1Cc1ccccc1: hydrolysis of the C(=O)-O bond, 0.208
- CCC(C)(C)Br + ClCl (chlorine) → CC(C)(Br)CCCl + Cl (hydrogen chloride): chlorination of a saturated carbon, -1.208
- CCC(C)(C)Br → C=C(C)CC + Br (hydrogen bromide): loss of hydrogen bromide, 0.836
- Cc1cnc(N(O)C=NO)c2c1SCC2C(N)=O + O (water) → Cc1cnc(N(O)C=NO)c2c1SCC2C(=O)O + N (ammonia): hydrolysis of the C(=O)-N bond, 0.191
- Cc1cnc(N(O)C=NO)c2c1SCC2C(N)=O + [H][H] (hydrogen) → Cc1cnc(N(O)CNO)c2c1SCC2C(N)=O: hydrogenation of the C=N bond, -0.617
- CN(C)c1ccc2cc(C(N)=O)oc2c1 + ClCl (chlorine) → CN(C)c1cc(Cl)c2cc(C(N)=O)oc2c1 + Cl (hydrogen chloride): chlorination of the aromatic ring, -1.279
- CN(C)c1ccc2cc(C(N)=O)oc2c1 + C (methane) → Cc1cc2ccc(N(C)C)cc2o1 + NC=O (formamide): exchange of groups with methane, 0.345